Computed enthalpies of isomers of C11H11F3N2OS (gas phase, 298.15 K, machine-learned potential, ±1.2 kJ/mol):

| isomer | enthalpy above the lowest of these (kJ/mol) |
| --- | --- |
| C[S@@](=O)[C@@](N)(C#N)Cc1ccc(C(F)(F)F)cc1 | 0 |
| C[S@@](=O)[C@](N)(C#N)Cc1ccc(C(F)(F)F)cc1 | 8 |